Proton affinities, calculated (gas phase, 298.15 K, ±2 kJ/mol)

CC(C)(C)C1CC(=O)N(Cl)C1

| ion formed | atom | proton affinity (kJ/mol) |
| --- | --- | --- |
| CC(C)(C)C1CC(=[OH+])N(Cl)C1 | O | 885.8 |

CC(C)c1cocc1N

| ion formed | atom | proton affinity (kJ/mol) |
| --- | --- | --- |
| CC(C)c1cocc1[NH3+] | N | 881.2 |

Cc1nsnc1C#N

| ion formed | atom | proton affinity (kJ/mol) |
| --- | --- | --- |
| Cc1[nH+]snc1C#N | N | 795.3 |
| Cc1ns[nH+]c1C#N | N | 784.9 |
| Cc1nsnc1C#[NH+] | N | 770.1 |

c1nc2c([nH]1)CCNC2

| ion formed | atom | proton affinity (kJ/mol) |
| --- | --- | --- |
| c1[nH]c2c([nH+]1)CNCC2 | N | 972.7 |
| c1nc2c([nH]1)CC[NH2+]C2 | N | 946.4 |

CS(=O)(=O)CSCC(F)(F)F

| ion formed | atom | proton affinity (kJ/mol) |
| --- | --- | --- |
| CS(=O)(=[OH+])CSCC(F)(F)F | O | 794.9 |
| CS(=O)(=O)C[SH+]CC(F)(F)F | S | 762.5 |

Cc1ccc2cc(C#N)oc2c1

| ion formed | atom | proton affinity (kJ/mol) |
| --- | --- | --- |
| Cc1ccc2cc(C#[NH+])oc2c1 | N | 810.7 |

COC(=O)CCCCCC(N)=O

| ion formed | atom | proton affinity (kJ/mol) |
| --- | --- | --- |
| COC(=O)CCCCCC(N)=[OH+] | O | 952.2 |
| COC(=[OH+])CCCCCC(N)=O | O | 943.1 |